Vibrations of Fc1ccc(CC(=S)OCc2cccs2)cc1, C13H11FOS2, calculated (isolated molecules, harmonic)

Vibrational wavenumbers, cm⁻¹: 12, 19, 47, 51, 67, 72, 145, 191, 200, 243, 340, 347, 360, 393, 421, 429, 453, 501, 516, 569, 571, 624, 644, 646, 700, 712, 719, 751, 763, 787, 826, 849, 857, 863, 874, 914, 926, 956, 974, 985, 1006, 1035, 1065, 1099, 1106, 1132, 1176, 1200, 1211, 1235, 1251, 1264, 1295, 1305, 1316, 1324, 1346, 1397, 1407, 1449, 1473, 1482, 1494, 1549, 1578, 1644, 1656, 3071, 3091, 3149, 3153, 3187, 3192, 3214, 3215, 3217, 3230, 3254
Zero-point energy: 5.690 eV
Entropy at 298.15 K (vibrations below 60 cm^-1 counted as 60): 524.6 J/(mol K)
Rotational constants (GHz): 0.452, 0.370, 0.251